# Calculated enthalpies of isomers (isolated molecules, 298.15 K)

## C9H20N2O (±0.01 eV)

| isomer | relative enthalpy (eV) |
| --- | --- |
| CN(C)[C@@H]1CCC[C@@H](N(C)C)O1 | 0.000 |
| CN(C)[C@@H]1CCC[C@H](N(C)C)O1 | 0.024 |

## C9H12 (±0.018 eV)

| isomer | relative enthalpy (eV) |
| --- | --- |
| CC#C[C@@H]1C[C@@H]1/C=C/C | 0.000 |
| C#C[C@@H]1CC[C@H]1C(=C)C | 0.002 |
| C#CC[C@@H]1C[C@H]1/C=C/C | 0.214 |
| C#CC/C=C/[C@@H]1C[C@H]1C | 0.245 |

## C11H21F3N2O2S (±0.013 eV)

| isomer | relative enthalpy (eV) |
| --- | --- |
| CN(C)[C@@]1(CN)CS[C@H](OC(F)(F)F)C[C@H]1CCO | 0.000 |
| CN(C)[C@@]1(CN)CS[C@@H](OC(F)(F)F)C[C@@H]1CCO | 0.008 |
| CN(C)[C@@]1(CN)CS[C@H](OC(F)(F)F)C[C@@H]1CCO | 0.073 |
| CN(C)[C@@]1(CN)CS[C@@H](OC(F)(F)F)C[C@H]1CCO | 0.126 |

## C8H12ClNO2 (±0.02 eV)

| isomer | relative enthalpy (eV) |
| --- | --- |
| CC(=O)[C@@H]1C[C@@H](Cl)[C@H](C(N)=O)C1 | 0.000 |
| C[C@@H](CCC#N)OC(=O)CCCl | 0.575 |
| C=C[C@@H](CCl)N/C=C\CC(=O)O | 1.572 |
| O=C(CC1CCC1)O/N=C/CCl | 3.179 |

## C10H10F2 (±0.01 eV)

| isomer | relative enthalpy (eV) |
| --- | --- |
| Cc1ccc(/C=C/C(F)F)cc1 | 0.000 |
| Cc1ccc(/C=C\C(F)F)cc1 | 0.087 |

## C11H13NO3 (±0.03 eV)

| isomer | relative enthalpy (eV) |
| --- | --- |
| O=C(O)CNC(=O)CCc1ccccc1 | 0.000 |
| CC(=O)O[C@@H](C)NC(=O)c1ccccc1 | 0.073 |
| CC(=O)CN[C@@H](C(=O)O)c1ccccc1 | 0.803 |
| CC(=O)CNc1cccc(OC(C)=O)c1 | 0.925 |
| CC(=O)COC(=O)c1cccc(CN)c1 | 0.947 |
| N#Cc1ccc(CC(O)(O)CCO)cc1 | 1.002 |
| N[C@@H](Cc1ccccc1)C(=O)OCC=O | 1.249 |
| COc1ccc(CC(=O)/N=C/CO)cc1 | 2.041 |
| COC[C@@](O)(C#N)c1ccc(OC)cc1 | 2.499 |
| O=C(O)[C@@H](NOc1ccccc1)C1CC1 | 3.228 |
| O=[N+]([O-])[C@@H]1C[C@@H](Cc2ccccc2)CO1 | 3.852 |
| C=C(C)COCc1ccc([N+](=O)[O-])cc1 | 4.700 |